Isomers, computed (gas phase, 298.15 K):

C6H12N2O (±0.8 kJ/mol):

isomer,enthalpy above the lowest of these (kJ/mol)
N[C@H]1CCC(=O)[C@H](N)C1,0
N[C@H]1CCC(=O)[C@@H](N)C1,1

C9H11F3O3 (±3 kJ/mol):

isomer,enthalpy above the lowest of these (kJ/mol)
O=C[C@H]1C[C@@H](C(=O)O)CC[C@@H]1C(F)(F)F,0
CC(=O)O[C@H]1CCC(=O)[C@@H](C(F)(F)F)C1,14
CC#CCC(=O)O[C@H](C)COC(F)(F)F,200
CC#CC[C@H](C)OC(=O)COC(F)(F)F,206
C#CCC[C@H](C)OC(=O)COC(F)(F)F,220
C=C[C@]1(CCO)C[C@@]1(C=O)OC(F)(F)F,265
C=C[C@H](OC/C=C/[C@@H]1CO1)OC(F)(F)F,346
C=C[C@]12C[C@H](OC(F)(F)F)C[C@H]1COO2,376

C11H20N2O (±1 kJ/mol):

isomer,enthalpy above the lowest of these (kJ/mol)
C1CN[C@H]2OC[C@H]3NCC[C@H]3C[C@@H]2C1,0
C1CN[C@H]2OC[C@H]3NCC[C@@H]3C[C@@H]2C1,3
C1CN[C@H]2OC[C@H]3NCC[C@H]3C[C@H]2C1,14
C1CN[C@H]2OC[C@H]3NCC[C@@H]3C[C@H]2C1,15

C7H9Cl (±0.8 kJ/mol):

isomer,enthalpy above the lowest of these (kJ/mol)
C#C[C@H]1CC[C@H](Cl)C1,0
C#C[C@H]1CC[C@@H](Cl)C1,4

C19H33N3O (±1.4 kJ/mol):

isomer,enthalpy above the lowest of these (kJ/mol)
OCC[C@H]1CC[C@H](/C=C/[C@@]23CCCN[C@@H]2NCC3)[C@H]2CCN[C@@H]12,0
OCC[C@H]1CC[C@H](/C=C/[C@]23CCCN[C@H]2NCC3)[C@H]2CCN[C@@H]12,9
OCC[C@H]1CC[C@H](/C=C/[C@]23CCCN[C@H]2NCC3)[C@@H]2CCN[C@@H]12,20
OCC[C@H]1CC[C@H](/C=C\[C@]23CCCN[C@@H]2NCC3)[C@H]2CCN[C@H]12,25

C7H11ClO (±0.8 kJ/mol):

isomer,enthalpy above the lowest of these (kJ/mol)
C=CC/C=C/[C@H](O)CCl,0
C=CC/C=C\[C@H](O)CCl,3

C13H17N3O3 (±1.2 kJ/mol):

isomer,enthalpy above the lowest of these (kJ/mol)
O=C(Nc1cccc(O)n1)N[C@H]1C[C@H]2OCCC[C@H]21,0
O=C(Nc1cccc(O)n1)N[C@H]1C[C@@H]2OCCC[C@H]12,1
O=C(Nc1cccc(O)n1)N[C@H]1C[C@H]2OCCC[C@@H]21,34
O=C(Nc1cccc(O)n1)N[C@H]1C[C@@H]2OCCC[C@@H]12,39

C12H11NO3S (±1.1 kJ/mol):

isomer,enthalpy above the lowest of these (kJ/mol)
C[S@](=O)CC(=O)/C=C(\O)c1ccc(C#N)cc1,0
C[S@](=O)CC(=O)/C=C(/O)c1ccc(C#N)cc1,60